**Tautomers (calculated, isolated molecules, 298.15 K, ±3 kJ/mol)**

tautomer A: tautomer B; ΔH (A to B) (kJ/mol); ΔG (A to B) (kJ/mol); B at equilibrium (%)
C=C(O)Oc1nc2ccc(C(=O)O)cc2[nH]1: CC(=O)Oc1nc2ccc(C(=O)O)cc2[nH]1; -91; -94; >99
C=C(O)OC1=NC2=CC(C(=O)O)C=CC2=N1: CC(=O)Oc1nc2ccc(C(=O)O)cc2[nH]1; -232; -234; >99
CC(=O)OC1=NC2=CC(C(=O)O)C=CC2=N1: CC(=O)Oc1nc2ccc(C(=O)O)cc2[nH]1; -156; -154; >99
CC(=O)Oc1nc2cc(C(=O)O)ccc2[nH]1: CC(=O)Oc1nc2ccc(C(=O)O)cc2[nH]1; -1; -1; 58
CC(O)=CC#CCCO: CC(=O)CC#CCCO; -16; -17; >99
C=C(O)CC#CCCO: CC(=O)CC#CCCO; -53; -56; >99